Reaction energies (calculated, isolated molecules, 298.15 K, ±0.5 to 1.2 kcal/mol)

reaction: type; reaction enthalpy (kcal/mol)
ClC(CCBr)c1ccncc1 + Cl ⇌ ClCCC(Cl)c1ccncc1 + Br: exchange of bromine for chlorine; 2.2
C=CC(C)CCC + O ⇌ CCCC(C)CCO: addition of water to the C=C bond; -7.1
O=C(NC[N+](=O)[O-])OC[N+](=O)[O-] + ClCl ⇌ O=C(NC(Cl)[N+](=O)[O-])OC[N+](=O)[O-] + Cl: chlorination of a saturated carbon; -22.5
C=CC1CC1F + Cl ⇌ CC(Cl)C1CC1F: addition of hydrogen chloride to the C=C bond; -17.0
CC(C)(C)C1c2cc(CN)cnc2CC1(S)OC(F)(F)F + O[N+](=O)[O-] ⇌ CC(C)(C)C1c2cc(CN)c([N+](=O)[O-])nc2CC1(S)OC(F)(F)F + O: nitration of the aromatic ring with nitric acid; -25.8
OOCCOC(F)(F)F + [H][H] ⇌ OCCOC(F)(F)F + O: reduction of the hydroperoxide with hydrogen; -77.1
C[Si](C)(C)C1=NOCC1 + [H][H] ⇌ C[Si](C)(C)C1CCON1: hydrogenation of the C=N bond; -8.2
CCC(N)C(=O)NCN + ClCl ⇌ CC(Cl)C(N)C(=O)NCN + Cl: chlorination of a saturated carbon; -32.7
Nc1ccnc(C2CC2)n1 + [H][H] ⇌ CC(C)c1nccc(N)n1: opening of the three-membered ring with hydrogen; -35.3
C=CC(SC#N)C(C)C + Cl ⇌ CC(C)C(CCCl)SC#N: addition of hydrogen chloride to the C=C bond; -14.0
CS(=O)(=O)CC(=O)NCCN + ClCl ⇌ CS(=O)(=O)CC(=O)NC(Cl)CN + Cl: chlorination of a saturated carbon; -29.7
CN(C)c1ccc2ccc(N)cc2n1 + ClCl ⇌ CN(CCl)c1ccc2ccc(N)cc2n1 + Cl: chlorination of a saturated carbon; -33.0